Calculated tautomeric equilibria (isolated molecules, 298.15 K, ±0.4 kcal/mol):

tautomer A,tautomer B,ΔH (A to B) (kcal/mol),ΔG (A to B) (kcal/mol)
O=C(C=CCCl)CCO,OCC=C(O)C=CCCl,8.0,8.2